Calculated forces (±0.00018 hartree/bohr), one bond to hydrogen stretched or pressed. Atoms in the order of the SMILES, hydrogens last

molecule,bond,relaxed length (bohr),length (bohr),"force on H, away from its neighbour (hartree/bohr)",energy above the relaxed shape (hartree)
O=C(Nc1ccccc1)NC1CCC1,N3–H15,1.900,1.747,0.0939,0.0066